A distorted molecule, calculated forces (eV/Å, ±0.009) and positions (Å). Atoms in the order of the SMILES, hydrogens last

C=CC[C@H](CO)CCCO

Energy above the relaxed shape: 6.076 eV

26
forces, positions
C -2.832 6.051 -3.847 -2.825 2.178 0.895
C 3.229 -1.891 -0.146 -2.180 1.137 1.248
C -6.606 0.294 0.183 -1.247 0.319 0.284
C 6.007 2.190 -0.495 0.041 0.084 0.798
C -3.120 1.968 2.601 0.696 1.485 1.027
O 1.307 1.028 -3.009 0.591 2.336 -0.016
C 1.489 1.716 6.755 1.002 -0.580 -0.432
C -2.601 -7.876 1.076 0.474 -1.860 -0.673
C 0.393 -0.919 9.000 1.402 -2.730 -1.707
O -1.045 3.303 -1.269 2.733 -2.907 -1.056
H 0.265 -1.820 4.154 -2.861 2.685 -0.440
H 0.646 -1.467 -1.051 -3.370 2.911 1.583
H -0.013 -0.309 0.051 -2.145 0.894 2.302
H 0.524 -1.028 -0.588 -1.929 -0.530 0.301
H 0.866 -0.313 1.366 -1.390 0.738 -0.765
H -1.265 -1.494 -0.734 0.330 -0.222 1.826
H 2.566 -0.356 0.294 1.684 1.355 1.269
H 0.361 -2.726 -1.091 0.299 2.222 1.925
H -0.741 0.087 0.287 -0.245 2.769 -0.074
H -2.178 0.052 -1.684 2.082 -0.578 0.101
H 0.254 1.589 -1.705 0.894 0.049 -1.240
H 0.759 2.793 -2.790 0.368 -2.702 0.401
H 2.377 -0.183 -0.603 -0.690 -1.812 -0.851
H 0.833 4.399 -6.985 1.365 -2.279 -2.526
H -1.642 -2.911 0.046 1.193 -3.693 -1.944
H 0.167 -2.178 0.180 2.988 -1.932 -0.991